Distorted molecules, calculated positions (Å) and forces (eV/Å, ±0.009). Atoms in the order of the SMILES, hydrogens last

# OOCCCl

Energy above the relaxed shape: 0.112 eV

atom x y z Fx Fy Fz
O1 -1.682 -0.526 -0.826 -0.265 0.511 -0.071
O2 -0.597 -1.232 -0.202 -0.717 -1.582 0.014
C3 0.500 -0.402 -0.191 0.569 0.909 0.597
C4 0.251 0.730 0.789 1.875 0.126 -0.776
Cl5 1.727 1.808 0.783 -0.491 -0.401 0.115
H6 -1.865 -1.073 -1.598 0.191 -0.142 0.058
H7 1.352 -0.997 0.123 -0.066 -0.276 0.215
H8 0.731 -0.042 -1.172 0.032 0.432 -0.661
H9 0.119 0.361 1.778 -0.145 -0.152 0.682
H10 -0.537 1.346 0.460 -0.983 0.575 -0.171

# C=CCC(=O)C(=O)O

Energy above the relaxed shape: 3.331 eV

atom x y z Fx Fy Fz
C1 0.473 -1.538 -1.651 -1.251 -0.399 -7.828
C2 0.630 -0.359 -1.237 -0.584 4.961 4.176
C3 0.969 -0.128 0.286 -2.990 -6.306 -3.109
C4 -0.231 0.229 1.073 3.453 1.461 -2.821
O5 -0.720 -0.525 1.761 -4.003 -6.478 5.665
C6 -0.874 1.505 0.954 -0.545 0.667 -0.015
O7 -0.418 2.118 0.055 -0.512 3.417 -1.258
O8 -1.940 1.707 1.783 3.337 11.215 -4.935
H9 0.829 -2.388 -1.314 1.350 -3.910 2.308
H10 0.305 -1.569 -2.828 -0.234 -0.315 2.503
H11 0.209 0.488 -1.757 0.441 0.168 -0.301
H12 1.645 0.536 0.406 4.865 4.444 0.622
H13 1.357 -1.213 0.487 -0.758 2.240 0.788
H14 -2.084 0.928 2.009 -2.571 -11.163 4.205

# NC[C@H](Br)CCC=O

Energy above the relaxed shape: 8.908 eV

atom x y z Fx Fy Fz
N1 -2.460 1.014 1.060 4.852 0.138 2.520
C2 -1.763 0.459 -0.091 -3.083 -0.846 -5.095
C3 -0.511 -0.490 -0.317 -1.426 5.271 10.548
Br4 -0.956 -2.024 0.851 0.391 -0.246 -0.042
C5 0.851 0.296 0.315 -19.768 9.067 4.836
C6 1.762 -0.465 0.168 20.893 -10.228 -1.661
C7 2.461 -0.582 -1.263 -17.769 12.112 -1.621
O8 1.608 -0.087 -2.305 5.773 -2.659 5.277
H9 -2.500 0.201 1.785 0.222 2.016 -1.194
H10 -1.582 1.698 1.339 -3.167 -1.784 0.613
H11 -2.670 0.041 -0.679 1.528 -0.574 0.710
H12 -1.662 1.286 -0.815 0.780 0.270 0.502
H13 -0.525 -0.867 -1.178 0.476 -2.490 -7.035
H14 0.546 0.557 1.530 0.617 -1.383 -2.869
H15 0.653 1.301 0.028 1.202 0.720 -1.418
H16 2.652 -0.038 0.824 -0.492 -0.494 -1.081
H17 1.897 -1.492 0.657 -1.308 0.973 -0.844
H18 3.046 -1.224 -1.330 10.281 -9.866 -2.147